Bond dissociation enthalpy by substituent (calculated, gas phase, 298.15 K, machine-learned potential, ±2 kJ/mol):

| substituent | molecule | product | bond dissociation enthalpy (kJ/mol) |
| --- | --- | --- | --- |
| hydroxymethyl | CN(CCO)[N+](=O)[O-] | C[N]CCO + O=[N+][O-] | 191.7 |
| allyl | C=CCCN(C)[N+](=O)[O-] | C=CCC[N]C + O=[N+][O-] | 199.0 |
| cyclopropyl | CN(CC1CC1)[N+](=O)[O-] | C[N]CC1CC1 + O=[N+][O-] | 199.7 |
| isopropenyl | C=C(C)CN(C)[N+](=O)[O-] | C=C(C)C[N]C + O=[N+][O-] | 200.5 |
| trimethylsilyl | CN(C[Si](C)(C)C)[N+](=O)[O-] | C[N]C[Si](C)(C)C + O=[N+][O-] | 185.7 |
| acetyl | CC(=O)CN(C)[N+](=O)[O-] | C[N]CC(C)=O + O=[N+][O-] | 200.1 |
| trifluoromethyl | CN(CC(F)(F)F)[N+](=O)[O-] | C[N]CC(F)(F)F + O=[N+][O-] | 187.6 |
| propargyl | C#CCCN(C)[N+](=O)[O-] | C#CCC[N]C + O=[N+][O-] | 196.4 |

| substituent | molecule | product | bond dissociation enthalpy (kJ/mol) |
| --- | --- | --- | --- |
| dimethylamino | CCc1cc(N(C)C)ccn1 | CCc1cc(N(C)C)[c]cn1 + [H] | 469.9 |
| phenyl | CCc1cc(-c2ccccc2)ccn1 | CCc1cc(-c2ccccc2)[c]cn1 + [H] | 474.5 |
| acetoxy | CCc1cc(OC(C)=O)ccn1 | CCc1cc(OC(C)=O)[c]cn1 + [H] | 478.0 |
| methylthio | CCc1cc(SC)ccn1 | CCc1cc(SC)[c]cn1 + [H] | 473.2 |
| mercapto | CCc1cc(S)ccn1 | CCc1cc(S)[c]cn1 + [H] | 475.9 |
| carbamoyl | CCc1cc(C(N)=O)ccn1 | CCc1cc(C(N)=O)[c]cn1 + [H] | 467.6 |
| aminomethyl | CCc1cc(CN)ccn1 | CCc1cc(CN)[c]cn1 + [H] | 474.3 |
| ethynyl | C#Cc1ccnc(CC)c1 | C#Cc1[c]cnc(CC)c1 + [H] | 480.4 |

| substituent | molecule | product | bond dissociation enthalpy (kJ/mol) |
| --- | --- | --- | --- |
| trifluoromethyl | FC(F)(F)CC#CCS | [CH2]C(F)(F)F + [C]#CCS | 526.2 |
| cyclopropyl | SCC#CCC1CC1 | [C]#CCS + [CH2]C1CC1 | 512.0 |
| mercapto | SCC#CCS | [CH2]S + [C]#CCS | 489.0 |
| benzyl | SCC#CCCc1ccccc1 | [C]#CCS + [CH2]Cc1ccccc1 | 529.8 |
| ethyl | CCCC#CCS | [CH2]CC + [C]#CCS | 524.1 |
| bromo | SCC#CCBr | [C]#CCS + [CH2]Br | 510.8 |
| hydroxy | OCC#CCS | [CH2]O + [C]#CCS | 500.4 |
| methylsulfonyl | CS(=O)(=O)CC#CCS | [CH2]S(C)(=O)=O + [C]#CCS | 531.0 |